Distorted molecules: calculated positions (Å) and forces (kJ/mol/Å, ±0.9); atoms in the order of the SMILES, hydrogens last

CC(=O)CC(=O)OCOc1ccccc1

Energy above the relaxed shape: 723.3 kJ/mol

27
positions, forces
C 0.344 -0.787 -4.068 261.4 433.0 295.1
C -0.295 -0.425 -2.677 -267.4 -1029.3 -646.5
O -0.422 0.572 -2.204 4.0 786.4 401.9
C -1.223 -1.744 -2.281 -195.8 597.7 127.3
C -1.834 -1.376 -0.975 -636.0 33.2 185.8
O -3.158 -1.200 -0.972 641.4 -40.8 90.3
O -1.027 -1.326 0.196 -92.8 -21.1 -375.3
C -1.634 -0.904 1.400 332.6 -835.1 118.1
O -0.607 -0.740 2.320 74.9 -200.8 203.4
C 0.338 0.231 2.302 -403.2 226.2 -845.7
C 1.226 0.495 3.202 -526.5 -1096.7 546.4
C 1.963 1.450 3.194 673.2 1019.5 41.2
C 1.940 2.511 2.180 319.4 -205.9 571.2
C 1.237 2.370 1.150 -514.0 -650.7 -92.1
C 0.450 1.107 1.225 -251.0 163.3 -436.4
H 0.802 0.309 -4.224 -29.0 -262.7 -64.6
H 1.064 -1.525 -3.751 82.4 -4.8 -39.8
H -0.174 -1.172 -4.890 -145.7 -23.0 -68.7
H -0.624 -2.468 -2.090 381.1 -491.4 50.2
H -2.043 -1.936 -2.976 52.2 16.5 -4.6
H -2.316 -1.792 1.711 107.1 190.3 1.7
H -2.013 -0.070 1.325 -457.3 782.5 -133.2
H 1.016 -0.358 3.911 156.3 119.0 73.8
H 2.560 1.613 4.062 76.9 23.8 19.8
H 2.782 3.051 2.155 250.9 280.0 50.0
H 1.203 2.793 0.255 15.5 228.2 -317.0
H -0.147 1.014 0.199 89.4 -37.7 247.8

C=C(/C=C/c1ccc(C#N)cc1)CO

Energy above the relaxed shape: 66.4 kJ/mol

25
positions, forces
C 2.869 -0.340 -2.699 -0.6 0.7 0.5
C 2.153 0.407 -1.843 1.0 0.8 0.6
C 1.138 -0.209 -0.996 -2.8 -0.6 2.0
C 0.347 0.460 -0.138 -0.5 2.5 -1.1
C -0.668 -0.140 0.728 -31.7 -9.2 25.9
C -1.550 0.705 1.408 -190.5 41.6 150.9
C -2.626 0.276 2.292 692.9 -663.2 -528.4
C -2.668 -1.183 2.390 -81.1 213.7 54.7
C -3.691 -1.719 3.239 0.7 -28.1 1.0
N -4.517 -2.152 3.926 -2.4 2.3 1.7
C -1.789 -2.043 1.725 -0.5 44.7 -0.3
C -0.800 -1.523 0.908 0.8 -2.8 -1.1
C 2.409 1.887 -1.741 -0.4 -1.1 -0.7
O 1.282 2.674 -2.104 0.0 0.3 1.3
H 2.710 -1.407 -2.780 0.2 0.0 -0.2
H 3.631 0.102 -3.326 -0.1 -0.2 -0.1
H 1.038 -1.283 -1.098 0.3 -0.6 -0.4
H 0.422 1.539 -0.095 0.1 1.6 0.9
H -1.456 1.775 1.285 17.7 5.8 -14.8
H -3.222 0.859 2.749 -398.4 388.2 304.9
H -1.883 -3.110 1.861 -4.7 3.3 3.5
H -0.120 -2.202 0.415 -0.1 0.1 0.0
H 2.633 2.160 -0.710 -0.1 0.4 0.6
H 3.276 2.144 -2.353 0.4 0.0 -0.2
H 1.004 2.401 -2.981 0.0 -0.2 -1.4